Bonds broken and formed (calculated, isolated molecules, 298.15 K, bond dissociation enthalpies in kcal/mol, ±0.5 kcal/mol)

Nc1cccc(NC(=O)C[N+](=O)[O-])c1 + N (ammonia) → NCC(=O)Nc1cccc(N)c1 + O=[NH+][O-]; broken C-N in Nc1cccc(NC(=O)C[N+](=O)[O-])c1 54.6, N-H in N (ammonia) 107.2; formed C-N in NCC(=O)Nc1cccc(N)c1 84.4, N-H in O=[NH+][O-] 70.4; ΔH 161.8 - 154.8 = 7.0 kcal/mol

COC1CN1 + CCl (chloromethane) → C (methane) + COC1(Cl)CN1; broken H-C in COC1CN1 102.4, C-Cl in CCl (chloromethane) 83.6; formed H-C in C (methane) 104.7, C-Cl in COC1(Cl)CN1 89.1; ΔH 186.0 - 193.8 = -7.8 kcal/mol